# Conformers, calculated (isolated molecules, atoms numbered as in the SMILES, hydrogens last, ±0.4 kJ/mol)

## CP(C)N(O)[C@]1(S)[C@H](Cl)[C@@H](C(O)(F)F)NCC[C@@]1(O)Br

conformer	shape	relative energy (kJ/mol)
1	C1-P2-N4-O5 -52°; P2-N4-O5-H27 86°; P2-N4-C6-S7 -16°; N4-C6-S7-H28 59°; C8-C10-C11-O12 170°; hydrogen bond O12-H···N15 2.01 Å; hydrogen bond O19-H···O5 2.08 Å	0.00
2	C1-P2-N4-O5 41°; P2-N4-O5-H27 101°; P2-N4-C6-S7 -2°; N4-C6-S7-H28 -166°; C8-C10-C11-O12 65°; hydrogen bond O19-H···O5 1.92 Å	8.15
3	C1-P2-N4-O5 -59°; P2-N4-O5-H27 113°; P2-N4-C6-S7 -53°; N4-C6-S7-H28 -28°; C8-C10-C11-O12 162°; hydrogen bond N15-H···O12 2.13 Å	11.23
4	C1-P2-N4-O5 48°; P2-N4-O5-H27 94°; P2-N4-C6-S7 -84°; N4-C6-S7-H28 -152°; C8-C10-C11-O12 64°	23.76
5	C1-P2-N4-O5 41°; P2-N4-O5-H27 103°; P2-N4-C6-S7 -57°; N4-C6-S7-H28 62°; C8-C10-C11-O12 40°; hydrogen bond O19-H···N15 1.79 Å	29.07

## CO[C@H](Cl)CC[Si](C)(C)C

conformer	shape	relative energy (kJ/mol)
1	C1-O2-C3-Cl4 -70°; O2-C3-C5-C6 -66°; C3-C5-C6-Si7 -180°; C5-C6-Si7-C8 -60°	0.00
2	C1-O2-C3-Cl4 -68°; O2-C3-C5-C6 -174°; C3-C5-C6-Si7 -180°; C5-C6-Si7-C8 64°	0.65
3	C1-O2-C3-Cl4 -69°; O2-C3-C5-C6 56°; C3-C5-C6-Si7 -178°; C5-C6-Si7-C8 -60°	1.34
4	C1-O2-C3-Cl4 -69°; O2-C3-C5-C6 -59°; C3-C5-C6-Si7 -62°; C5-C6-Si7-C8 79°	3.49
5	C1-O2-C3-Cl4 -70°; O2-C3-C5-C6 -67°; C3-C5-C6-Si7 73°; C5-C6-Si7-C8 33°	4.80

## Cc1cc([N+](=O)[O-])cc(C(=O)[N+](=O)[O-])n1

conformer	shape	relative energy (kJ/mol)
1	C3-C4-N5-O6 -1°; C8-C9-C10-O11 -1°; C9-C10-N12-O13 93°	0.00
2	C3-C4-N5-O6 1°; C8-C9-C10-O11 1°; C9-C10-N12-O13 90°	0.60
3	C3-C4-N5-O6 -1°; C8-C9-C10-O11 0°; C9-C10-N12-O13 -91°	0.69

## N#Cc1ccc(N(C(=O)O)[C@H]2CO2)cc1

conformer	shape	relative energy (kJ/mol)
1	C5-C6-N7-C8 -135°; C6-N7-C8-O9 -2°; N7-C8-O10-H18 180°; C6-N7-C11-C12 33°	0.00
2	C5-C6-N7-C8 -130°; C6-N7-C8-O9 -170°; N7-C8-O10-H18 180°; C6-N7-C11-C12 -144°	0.55
3	C5-C6-N7-C8 146°; C6-N7-C8-O9 8°; N7-C8-O10-H18 180°; C6-N7-C11-C12 -121°	1.37
4	C5-C6-N7-C8 -141°; C6-N7-C8-O9 5°; N7-C8-O10-H18 17°; C6-N7-C11-C12 65°; hydrogen bond O10-H···O13 1.88 Å	14.05

## CC(C)[C@H]1CCOC1

conformer	shape	relative energy (kJ/mol)
1	C1-C2-C4-C5 61°	0.00
2	C1-C2-C4-C5 -49°	6.70
3	C1-C2-C4-C5 -179°	7.31

## C#Cc1cccc(C(C)(C)C)n1

conformer	shape	relative energy (kJ/mol)
1	C6-C7-C8-C9 0°	0.00
2	C6-C7-C8-C9 180°	3.57